Deprotonation enthalpies (calculated, isolated molecules, 298.15 K, ±1.9 kJ/mol)

C#Cc1csc(S)n1:

{"ion_formed": "C#Cc1csc([S-])n1", "atom": "S", "deprotonation_enthalpy_kj_per_mol": 1364}
{"ion_formed": "[C-]#Cc1csc(S)n1", "atom": "C", "deprotonation_enthalpy_kj_per_mol": 1536}

C#Cc1csc(SC)n1:

{"ion_formed": "[C-]#Cc1csc(SC)n1", "atom": "C", "deprotonation_enthalpy_kj_per_mol": 1540}

C#Cc1nc(Br)cs1:

{"ion_formed": "[C-]#Cc1nc(Br)cs1", "atom": "C", "deprotonation_enthalpy_kj_per_mol": 1494}

C#Cc1nc(C#N)cs1:

{"ion_formed": "[C-]#Cc1nc(C#N)cs1", "atom": "C", "deprotonation_enthalpy_kj_per_mol": 1475}

C#Cc1nc(Cl)cs1:

{"ion_formed": "[C-]#Cc1nc(Cl)cs1", "atom": "C", "deprotonation_enthalpy_kj_per_mol": 1496}

C#Cc1nc(O)cs1:

{"ion_formed": "C#Cc1nc([O-])cs1", "atom": "O", "deprotonation_enthalpy_kj_per_mol": 1433}
{"ion_formed": "[C-]#Cc1nc(O)cs1", "atom": "C", "deprotonation_enthalpy_kj_per_mol": 1508}